# Calculated isomers of C4H8N2O4 (isolated molecules, 298.15 K, machine-learned potential, ±0.02 eV)

isomer: relative enthalpy (eV)
- COCNC(=O)C[N+](=O)[O-]: 1.133
- COCNC(=O)CON=O: 1.096
- COCC(=O)NC[N+](=O)[O-]: 1.092
- NCNC(=O)CC(=O)OO: 0.000